Bond lengths and angles, computed (gas phase, atoms numbered as in the SMILES, hydrogens last):

Br[N@@]1C[C@@H]1c1ccccc1:

bond: length (Å)
- Br1-N2: 1.896
- N2-C3: 1.471
- C3-C4: 1.484
- C4-C5: 1.483
- C5:C6: 1.393
- C6:C7: 1.391
- C7:C8: 1.390
- C8:C9: 1.392
- C9:C10: 1.389
- C4-N2: 1.482
- C10:C5: 1.395

angle: value (degrees)
- Br1-N2-C3: 112.5
- Br1-N2-C4: 112.5
- C3-N2-C4: 60.4
- N2-C3-C4: 60.2
- C3-C4-C5: 122.4
- C3-C4-N2: 59.5
- C5-C4-N2: 116.2
- C4-C5-C6: 119.4
- C4-C5-C10: 121.2
- C6-C5-C10: 119.3
- C5-C6-C7: 120.5
- C6-C7-C8: 120.0
- C7-C8-C9: 119.7
- C8-C9-C10: 120.3

Br[N@@]1C[C@H]1c1ccccc1:

bond: length (Å)
- Br1-N2: 1.898
- N2-C3: 1.476
- C3-C4: 1.477
- C4-C5: 1.484
- C5:C6: 1.392
- C6:C7: 1.391
- C7:C8: 1.389
- C8:C9: 1.392
- C9:C10: 1.388
- C4-N2: 1.498
- C10:C5: 1.396

angle: value (degrees)
- Br1-N2-C3: 112.5
- Br1-N2-C4: 114.4
- C3-N2-C4: 59.5
- N2-C3-C4: 61.0
- C3-C4-C5: 123.1
- C3-C4-N2: 59.5
- C5-C4-N2: 122.2
- C4-C5-C6: 122.6
- C4-C5-C10: 118.3
- C6-C5-C10: 119.1
- C5-C6-C7: 120.4
- C6-C7-C8: 120.2
- C7-C8-C9: 119.8
- C8-C9-C10: 120.0